## Bond strengths of C=C(C)C(O)C(=O)C[N+](=O)[O-], computed (isolated molecules, 298.15 K, ±0.5 kcal/mol)

bond	radicals formed	bond dissociation enthalpy (kcal/mol)
C-H	[CH]=C(C)C(O)C(=O)C[N+](=O)[O-] + [H]	112.4
O-H	C=C(C)C([O])C(=O)C[N+](=O)[O-] + [H]	108.4
C-C	C=[C]C(O)C(=O)C[N+](=O)[O-] + [CH3]	102.5
C-H	C=C(C)C(O)C(=O)[CH][N+](=O)[O-] + [H]	95.8
C-H	[CH2]C(=C)C(O)C(=O)C[N+](=O)[O-] + [H]	89.2
C-C	C=C(C)C(O)[C]=O + [CH2][N+](=O)[O-]	82.3
C-C	C=[C]C + O=C([CH]O)C[N+](=O)[O-]	79.3
C-O	C=C(C)[CH]C(=O)C[N+](=O)[O-] + [OH]	77.6
C-H	C=C(C)[C](O)C(=O)C[N+](=O)[O-] + [H]	74.8
C-C	C=C(C)[CH]O + O=[C]C[N+](=O)[O-]	69.0
C-N	[CH2]C(=O)C(O)C(=C)C + O=[N+][O-]	49.6